Conformers (calculated, isolated molecules, atoms numbered as in the SMILES, hydrogens last, ±0.4 kJ/mol):

NC(=O)[C@H]1CCC[C@H]2CC[C@@H](C=O)C[C@@H]2CC1:

conformer: shape | ΔE (kJ/mol)
- 1: H18-N1-C2-O3 4°; N1-C2-C4-C5 89°; C10-C11-C12-O13 134°; C7 on C8 equatorial; C12 on C11 axial; C16 on C15 equatorial | 0.0
- 2: H18-N1-C2-O3 5°; N1-C2-C4-C5 -140°; C10-C11-C12-O13 133°; C7 on C8 equatorial; C12 on C11 axial; C16 on C15 equatorial | 3.2
- 3: H18-N1-C2-O3 6°; N1-C2-C4-C5 -136°; C10-C11-C12-O13 -10°; C7 on C8 equatorial; C12 on C11 axial; C16 on C15 equatorial | 4.8
- 4: H18-N1-C2-O3 179°; N1-C2-C4-C5 71°; C10-C11-C12-O13 -10°; C7 on C8 equatorial; C12 on C11 axial; C16 on C15 equatorial | 7.9

CSc1cc(-c2ccccc2)[nH]n1:

- 1: C1-S2-C3-C4 -180°; C4-C5-C6-C7 152° | 0.0
- 2: C1-S2-C3-C4 65°; C4-C5-C6-C7 -151° | 8.6

C=C(C)C(=O)CC(C)=O:

- 1: C1-C2-C4-O5 171°; C2-C4-C6-C7 84°; C4-C6-C7-C8 74° | 0.0
- 2: C1-C2-C4-O5 -4°; C2-C4-C6-C7 -87°; C4-C6-C7-C8 -79° | 9.0

CC(C)/C(CNc1nnon1)=N\O:

- 1: C1-C2-C4-C5 -32°; C2-C4-C5-N6 -169°; C4-C5-N6-C7 -167°; C5-N6-C7-N8 169°; C4-N12-O13-H24 -179° | 0.0
- 2: C1-C2-C4-C5 -35°; C2-C4-C5-N6 -164°; C4-C5-N6-C7 72°; C5-N6-C7-N8 -162°; C4-N12-O13-H24 179° | 2.7
- 3: C1-C2-C4-C5 118°; C2-C4-C5-N6 176°; C4-C5-N6-C7 168°; C5-N6-C7-N8 -171°; C4-N12-O13-H24 -180° | 5.1
- 4: C1-C2-C4-C5 -90°; C2-C4-C5-N6 169°; C4-C5-N6-C7 167°; C5-N6-C7-N8 20°; C4-N12-O13-H24 179° | 5.9
- 5: C1-C2-C4-C5 -31°; C2-C4-C5-N6 -179°; C4-C5-N6-C7 -74°; C5-N6-C7-N8 -30°; C4-N12-O13-H24 -176° | 7.6

C[S@](=O)[C@H]1CC[C@@H](CCl)C1:

- 1: C1-S2-C4-C5 63°; C6-C7-C8-Cl9 -176° | 0.0
- 2: C1-S2-C4-C5 70°; C6-C7-C8-Cl9 -180° | 2.3
- 3: C1-S2-C4-C5 174°; C6-C7-C8-Cl9 179° | 2.4
- 4: C1-S2-C4-C5 67°; C6-C7-C8-Cl9 -66° | 2.8
- 5: C1-S2-C4-C5 174°; C6-C7-C8-Cl9 -65° | 4.2

C[S@](=O)[C@@H]1CC[C@H](CCl)C1:

- 1: C1-S2-C4-C5 -179°; C6-C7-C8-Cl9 180° | 0.0
- 2: C1-S2-C4-C5 -175°; C6-C7-C8-Cl9 64° | 0.8
- 3: C1-S2-C4-C5 -171°; C6-C7-C8-Cl9 177° | 0.9
- 4: C1-S2-C4-C5 -177°; C6-C7-C8-Cl9 66° | 1.5
- 5: C1-S2-C4-C5 -73°; C6-C7-C8-Cl9 65° | 6.3